## Calculated electron affinities of radicals (isolated molecules, 298.15 K, ±0.6 kcal/mol)

radical: anion, electron affinity (kcal/mol)
- CS(=O)(=O)[C](CN)NC(=O)c1ccccc1: CS(=O)(=O)[C-](CN)NC(=O)c1ccccc1, 44.3
- [CH2]S(=O)(=O)C(CN)NC(=O)c1ccccc1: [CH2-]S(=O)(=O)C(CN)NC(=O)c1ccccc1, 59.5
- CS(=O)(=O)C(CN)[N]C(=O)c1ccccc1: CS(=O)(=O)C(CN)[N-]C(=O)c1ccccc1, 88.8